Electron affinities of radicals (calculated, isolated molecules, 298.15 K, ±0.5 kcal/mol):

radical: anion; electron affinity (kcal/mol)
[CH2]C(=O)NC1(C)OCCO1: [CH2-]C(=O)NC1(C)OCCO1; 40.4
[CH2]C(=O)OC1(C)OCCO1: [CH2-]C(=O)OC1(C)OCCO1; 44.8
[CH2]C(=O)C1(C)OCCO1: [CH2-]C(=O)C1(C)OCCO1; 47.8
CC(=O)[N]C1(C)OCCO1: CC(=O)[N-]C1(C)OCCO1; 67.7
CC1(B([O])O)OCCO1: CC1(B([O-])O)OCCO1; 67.8